Acidities (calculated, isolated molecules, 298.15 K, ±0.02 eV)

CC(=O)C(N)C(=O)OCS

ion formed	atom	deprotonation enthalpy (eV)
CC(=O)C(N)C(=O)OC[S-]	S	14.512
CC(=O)[C-](N)C(=O)OCS	C	14.585
[CH2-]C(=O)C(N)C(=O)OCS	C	15.452
CC(=O)C([NH-])C(=O)OCS	N	16.250

CC(=O)COC(=O)C(C)N

ion formed	atom	deprotonation enthalpy (eV)
[CH2-]C(=O)COC(=O)C(C)N	C	15.457
CC(=O)[CH-]OC(=O)C(C)N	C	15.540
CC(=O)COC(=O)[C-](C)N	C	15.739
CC(=O)COC(=O)C(C)[NH-]	N	16.402

CC(=O)COC(=O)C(N)C#N

ion formed	atom	deprotonation enthalpy (eV)
CC(=O)COC(=O)[C-](N)C#N	C	14.436
[CH2-]C(=O)COC(=O)C(N)C#N	C	15.053
CC(=O)[CH-]OC(=O)C(N)C#N	C	15.082
CC(=O)COC(=O)C([NH-])C#N	N	15.687

CC(=O)COC(=O)C(N)C(=O)O

ion formed	atom	deprotonation enthalpy (eV)
CC(=O)COC(=O)C(N)C(=O)[O-]	O	14.150
CC(=O)COC(=O)[C-](N)C(=O)O	C	14.789
CC(=O)[CH-]OC(=O)C(N)C(=O)O	C	15.019
[CH2-]C(=O)COC(=O)C(N)C(=O)O	C	15.087